**Bond strengths, calculated (gas phase, 298.15 K, ±0.5 kcal/mol)**

NC(O)CCC(=O)O

{"bond": "C-N", "radicals_formed": "[NH2] + O=C(O)CC[CH]O", "bond_dissociation_enthalpy_kcal_per_mol": 87.2}
{"bond": "C-C", "radicals_formed": "N[CH]O + [CH2]CC(=O)O", "bond_dissociation_enthalpy_kcal_per_mol": 88.5}
{"bond": "C-C", "radicals_formed": "[CH2]C(N)O + [CH2]C(=O)O", "bond_dissociation_enthalpy_kcal_per_mol": 88.6}
{"bond": "C-H", "radicals_formed": "N[C](O)CCC(=O)O + [H]", "bond_dissociation_enthalpy_kcal_per_mol": 94.0}
{"bond": "C-H", "radicals_formed": "NC(O)C[CH]C(=O)O + [H]", "bond_dissociation_enthalpy_kcal_per_mol": 94.1}
{"bond": "C-O", "radicals_formed": "N[CH]CCC(=O)O + [OH]", "bond_dissociation_enthalpy_kcal_per_mol": 94.8}
{"bond": "C-C", "radicals_formed": "[CH2]CC(N)O + O=[C]O", "bond_dissociation_enthalpy_kcal_per_mol": 94.9}
{"bond": "C-H", "radicals_formed": "NC(O)[CH]CC(=O)O + [H]", "bond_dissociation_enthalpy_kcal_per_mol": 99.9}
{"bond": "N-H", "radicals_formed": "[NH]C(O)CCC(=O)O + [H]", "bond_dissociation_enthalpy_kcal_per_mol": 102.5}
{"bond": "O-H", "radicals_formed": "NC([O])CCC(=O)O + [H]", "bond_dissociation_enthalpy_kcal_per_mol": 107.2}
{"bond": "O-H", "radicals_formed": "NC(O)CCC([O])=O + [H]", "bond_dissociation_enthalpy_kcal_per_mol": 110.4}
{"bond": "C-O", "radicals_formed": "NC(O)CC[C]=O + [OH]", "bond_dissociation_enthalpy_kcal_per_mol": 110.7}

C=CCC=CC(C)(C)C

{"bond": "C-C", "radicals_formed": "C=CCC=C[C](C)C + [CH3]", "bond_dissociation_enthalpy_kcal_per_mol": 73.5}
{"bond": "C-H", "radicals_formed": "C=C[CH]C=CC(C)(C)C + [H]", "bond_dissociation_enthalpy_kcal_per_mol": 75.4}
{"bond": "C-C", "radicals_formed": "[CH2]C=C + [CH]=CC(C)(C)C", "bond_dissociation_enthalpy_kcal_per_mol": 85.7}
{"bond": "C-C", "radicals_formed": "[CH]=C + [CH2]C=CC(C)(C)C", "bond_dissociation_enthalpy_kcal_per_mol": 86.1}
{"bond": "C-C", "radicals_formed": "[CH]=CCC=C + C[C](C)C", "bond_dissociation_enthalpy_kcal_per_mol": 98.1}
{"bond": "C-H", "radicals_formed": "[CH2]C(C)(C)C=CCC=C + [H]", "bond_dissociation_enthalpy_kcal_per_mol": 102.3}
{"bond": "C-H", "radicals_formed": "C=[C]CC=CC(C)(C)C + [H]", "bond_dissociation_enthalpy_kcal_per_mol": 107.8}
{"bond": "C-H", "radicals_formed": "C=CC[C]=CC(C)(C)C + [H]", "bond_dissociation_enthalpy_kcal_per_mol": 108.1}
{"bond": "C-H", "radicals_formed": "C=CCC=[C]C(C)(C)C + [H]", "bond_dissociation_enthalpy_kcal_per_mol": 108.3}
{"bond": "C-H", "radicals_formed": "[CH]=CCC=CC(C)(C)C + [H]", "bond_dissociation_enthalpy_kcal_per_mol": 111.2}

CC(CCN)C(=O)O

{"bond": "C-C", "radicals_formed": "C[CH]C(=O)O + [CH2]CN", "bond_dissociation_enthalpy_kcal_per_mol": 83.2}
{"bond": "C-C", "radicals_formed": "[CH3] + NCC[CH]C(=O)O", "bond_dissociation_enthalpy_kcal_per_mol": 83.6}
{"bond": "C-C", "radicals_formed": "[CH2]C(C)C(=O)O + [CH2]N", "bond_dissociation_enthalpy_kcal_per_mol": 83.8}
{"bond": "C-N", "radicals_formed": "[CH2]CC(C)C(=O)O + [NH2]", "bond_dissociation_enthalpy_kcal_per_mol": 86.8}
{"bond": "C-H", "radicals_formed": "C[C](CCN)C(=O)O + [H]", "bond_dissociation_enthalpy_kcal_per_mol": 90.6}
{"bond": "C-H", "radicals_formed": "CC(C[CH]N)C(=O)O + [H]", "bond_dissociation_enthalpy_kcal_per_mol": 91.8}
{"bond": "C-C", "radicals_formed": "C[CH]CCN + O=[C]O", "bond_dissociation_enthalpy_kcal_per_mol": 92.3}
{"bond": "C-H", "radicals_formed": "CC([CH]CN)C(=O)O + [H]", "bond_dissociation_enthalpy_kcal_per_mol": 98.0}
{"bond": "N-H", "radicals_formed": "CC(CC[NH])C(=O)O + [H]", "bond_dissociation_enthalpy_kcal_per_mol": 99.8}
{"bond": "C-H", "radicals_formed": "[CH2]C(CCN)C(=O)O + [H]", "bond_dissociation_enthalpy_kcal_per_mol": 102.4}
{"bond": "O-H", "radicals_formed": "CC(CCN)C([O])=O + [H]", "bond_dissociation_enthalpy_kcal_per_mol": 109.3}
{"bond": "C-O", "radicals_formed": "CC([C]=O)CCN + [OH]", "bond_dissociation_enthalpy_kcal_per_mol": 110.0}

N#CC1CN(S)CCO1

{"bond": "N-S", "radicals_formed": "N#CC1C[N]CCO1 + [SH]", "bond_dissociation_enthalpy_kcal_per_mol": 63.0}
{"bond": "S-H", "radicals_formed": "N#CC1CN([S])CCO1 + [H]", "bond_dissociation_enthalpy_kcal_per_mol": 71.9}
{"bond": "C-H", "radicals_formed": "N#C[C]1CN(S)CCO1 + [H]", "bond_dissociation_enthalpy_kcal_per_mol": 89.1}
{"bond": "C-H", "radicals_formed": "N#CC1[CH]N(S)CCO1 + [H]", "bond_dissociation_enthalpy_kcal_per_mol": 94.4}
{"bond": "C-H", "radicals_formed": "N#CC1CN(S)[CH]CO1 + [H]", "bond_dissociation_enthalpy_kcal_per_mol": 95.0}
{"bond": "C-H", "radicals_formed": "N#CC1CN(S)C[CH]O1 + [H]", "bond_dissociation_enthalpy_kcal_per_mol": 98.8}
{"bond": "C-C", "radicals_formed": "[C]#N + SN1C[CH]OCC1", "bond_dissociation_enthalpy_kcal_per_mol": 114.2}

Sc1ccc(C2CC2)s1

{"bond": "S-H", "radicals_formed": "[S]c1ccc(C2CC2)s1 + [H]", "bond_dissociation_enthalpy_kcal_per_mol": 73.0}
{"bond": "C-S", "radicals_formed": "[SH] + [c]1ccc(C2CC2)s1", "bond_dissociation_enthalpy_kcal_per_mol": 91.7}
{"bond": "C-H", "radicals_formed": "Sc1ccc([C]2CC2)s1 + [H]", "bond_dissociation_enthalpy_kcal_per_mol": 94.2}
{"bond": "C-H", "radicals_formed": "Sc1ccc(C2[CH]C2)s1 + [H]", "bond_dissociation_enthalpy_kcal_per_mol": 108.4}
{"bond": "C-H", "radicals_formed": "Sc1c[c]c(C2CC2)s1 + [H]", "bond_dissociation_enthalpy_kcal_per_mol": 115.0}
{"bond": "C-H", "radicals_formed": "Sc1[c]cc(C2CC2)s1 + [H]", "bond_dissociation_enthalpy_kcal_per_mol": 116.0}
{"bond": "C-C", "radicals_formed": "Sc1cc[c]s1 + [CH]1CC1", "bond_dissociation_enthalpy_kcal_per_mol": 116.6}

C=CN=CC=CC(N)=O

{"bond": "C-N", "radicals_formed": "[CH]=C + [N]=CC=CC(N)=O", "bond_dissociation_enthalpy_kcal_per_mol": 92.4}
{"bond": "C-H", "radicals_formed": "C=[C]N=CC=CC(N)=O + [H]", "bond_dissociation_enthalpy_kcal_per_mol": 93.0}
{"bond": "C-N", "radicals_formed": "C=CN=CC=C[C]=O + [NH2]", "bond_dissociation_enthalpy_kcal_per_mol": 98.3}
{"bond": "C-H", "radicals_formed": "C=CN=[C]C=CC(N)=O + [H]", "bond_dissociation_enthalpy_kcal_per_mol": 99.3}
{"bond": "C-C", "radicals_formed": "[CH]=CC=NC=C + N[C]=O", "bond_dissociation_enthalpy_kcal_per_mol": 99.4}
{"bond": "C-H", "radicals_formed": "C=CN=C[C]=CC(N)=O + [H]", "bond_dissociation_enthalpy_kcal_per_mol": 100.1}
{"bond": "C-C", "radicals_formed": "[CH]=NC=C + [CH]=CC(N)=O", "bond_dissociation_enthalpy_kcal_per_mol": 106.0}
{"bond": "C-H", "radicals_formed": "C=CN=CC=[C]C(N)=O + [H]", "bond_dissociation_enthalpy_kcal_per_mol": 110.2}
{"bond": "N-H", "radicals_formed": "C=CN=CC=CC([NH])=O + [H]", "bond_dissociation_enthalpy_kcal_per_mol": 111.2}
{"bond": "C-H", "radicals_formed": "[CH]=CN=CC=CC(N)=O + [H]", "bond_dissociation_enthalpy_kcal_per_mol": 114.0}

CCC1CCCCC1=O

{"bond": "C-C", "radicals_formed": "[CH2]C + O=C1[CH]CCCC1", "bond_dissociation_enthalpy_kcal_per_mol": 80.3}
{"bond": "C-H", "radicals_formed": "CC[C]1CCCCC1=O + [H]", "bond_dissociation_enthalpy_kcal_per_mol": 87.9}
{"bond": "C-C", "radicals_formed": "[CH3] + [CH2]C1CCCCC1=O", "bond_dissociation_enthalpy_kcal_per_mol": 89.6}
{"bond": "C-H", "radicals_formed": "CCC1CCC[CH]C1=O + [H]", "bond_dissociation_enthalpy_kcal_per_mol": 92.2}
{"bond": "C-H", "radicals_formed": "CCC1CC[CH]CC1=O + [H]", "bond_dissociation_enthalpy_kcal_per_mol": 98.7}
{"bond": "C-H", "radicals_formed": "CCC1[CH]CCCC1=O + [H]", "bond_dissociation_enthalpy_kcal_per_mol": 98.8}
{"bond": "C-H", "radicals_formed": "C[CH]C1CCCCC1=O + [H]", "bond_dissociation_enthalpy_kcal_per_mol": 98.9}
{"bond": "C-H", "radicals_formed": "CCC1C[CH]CCC1=O + [H]", "bond_dissociation_enthalpy_kcal_per_mol": 99.2}
{"bond": "C-H", "radicals_formed": "[CH2]CC1CCCCC1=O + [H]", "bond_dissociation_enthalpy_kcal_per_mol": 101.5}

O=C(S)CCl

{"bond": "C-S", "radicals_formed": "O=[C]CCl + [SH]", "bond_dissociation_enthalpy_kcal_per_mol": 73.7}
{"bond": "C-Cl", "radicals_formed": "[CH2]C(=O)S + [Cl]", "bond_dissociation_enthalpy_kcal_per_mol": 76.1}
{"bond": "C-C", "radicals_formed": "O=[C]S + [CH2]Cl", "bond_dissociation_enthalpy_kcal_per_mol": 76.4}
{"bond": "S-H", "radicals_formed": "O=C([S])CCl + [H]", "bond_dissociation_enthalpy_kcal_per_mol": 87.7}
{"bond": "C-H", "radicals_formed": "O=C(S)[CH]Cl + [H]", "bond_dissociation_enthalpy_kcal_per_mol": 90.5}